Calculated acidities (gas phase, 298.15 K, machine-learned potential, ±0.6 kcal/mol):

C#Cc1ccc2nc(C#C)[nH]c2c1:

ion formed: atom; deprotonation enthalpy (kcal/mol)
C#Cc1ccc2nc(C#C)[n-]c2c1: N; 330.7
[C-]#Cc1nc2ccc(C#C)cc2[nH]1: C; 356.7
[C-]#Cc1ccc2nc(C#C)[nH]c2c1: C; 368.1

CCNS(=O)(=O)CO:

CC[N-]S(=O)(=O)CO: N; 341.6
CCNS(=O)(=O)C[O-]: O; 347.1
CCNS(=O)(=O)[CH-]O: C; 371.7

CC(=O)OC1CCCC(C(C)C)O1:

[CH2-]C(=O)OC1CCCC(C(C)C)O1: C; 366.9